Computed reaction enthalpies from bond strengths (isolated molecules, 298.15 K, bond dissociation enthalpies in kcal/mol, from a machine-learned potential, ±0.5 kcal/mol):

ONC1OCCCS1 + ClCl → Cl + ONC1OC(Cl)CCS1
Broken: H-C in ONC1OCCCS1 97.4, Cl-Cl in ClCl 57.8
Formed: H-Cl in Cl 103.0, C-Cl in ONC1OC(Cl)CCS1 84.0
ΔH = 155.2 - 187.0 = -31.8 kcal/mol

ONCc1cnon1 + C → CCc1cnon1 + NO
Broken: C-N in ONCc1cnon1 60.2, C-H in C 104.7
Formed: C-C in CCc1cnon1 81.0, N-H in NO 84.8
ΔH = 164.9 - 165.8 = -0.9 kcal/mol

ONCc1nnsn1 + Cl → ONC(Cl)c1nnsn1 + [H][H]
Broken: C-H in ONCc1nnsn1 83.0, Cl-H in Cl 103.0
Formed: C-Cl in ONC(Cl)c1nnsn1 66.3, H-H in [H][H] 104.1
ΔH = 186.0 - 170.4 = 15.6 kcal/mol